Relaxed molecules: calculated positions (Å); atoms in the order of the SMILES, hydrogens last

# C=C(C)[C@@H](N)C(=O)NCC(C)(C)C

Bonds of each atom but hydrogen, with their lengths:
C1: C2 1.34, H14 1.08, H15 1.08
C2: C1 1.34, C3 1.50, C4 1.52
C3: C2 1.50, H16 1.09, H17 1.09, H18 1.09
C4: C2 1.52, N5 1.46, C6 1.53, H19 1.10
N5: C4 1.46, H20 1.01, H21 1.02
C6: C4 1.53, O7 1.22, N8 1.34
O7: C6 1.22
N8: C6 1.34, C9 1.45, H22 1.01
C9: N8 1.45, C10 1.53, H23 1.09, H24 1.09
C10: C9 1.53, C11 1.52, C12 1.52, C13 1.52
C11: C10 1.52, H25 1.08, H26 1.09, H27 1.10
C12: C10 1.52, H28 1.09, H29 1.09, H30 1.09
C13: C10 1.52, H31 1.10, H32 1.09, H33 1.09

Angles: C1–C2–C3 123°, C1–C2–C4 122°, C3–C2–C4 115°, C2–C4–N5 112°, C2–C4–C6 107°, N5–C4–C6 111°, C4–C6–O7 121°, C4–C6–N8 114°, O7–C6–N8 124°, C6–N8–C9 123°, N8–C9–C10 114°, C9–C10–C11 110°, C9–C10–C12 108°, C9–C10–C13 110°, C11–C10–C12 110°, C11–C10–C13 110°, C12–C10–C13 110°

C4 [C@@H]: H19, N5, C6 clockwise seen from C2

C1: at (0.06, 2.67, 1.38)
C2: at (0.98, 1.76, 1.71)
C3: at (2.44, 1.95, 1.43)
C4: at (0.61, 0.44, 2.36)
N5: at (-0.72, 0.49, 2.95)
C6: at (0.69, -0.64, 1.28)
O7: at (1.76, -1.13, 0.95)
N8: at (-0.49, -0.95, 0.72)
C9: at (-0.61, -1.82, -0.43)
C10: at (-0.71, -1.08, -1.77)
C11: at (0.52, -0.21, -1.99)
C12: at (-0.80, -2.13, -2.87)
C13: at (-1.96, -0.21, -1.79)
H14: at (-0.99, 2.51, 1.58)
H15: at (0.35, 3.60, 0.91)
H16: at (3.01, 1.97, 2.36)
H17: at (2.83, 1.12, 0.84)
H18: at (2.61, 2.88, 0.89)
H19: at (1.40, 0.19, 3.08)
H20: at (-0.86, -0.31, 3.55)
H21: at (-0.81, 1.32, 3.53)
H22: at (-1.29, -0.45, 1.08)
H23: at (-1.48, -2.46, -0.30)
H24: at (0.28, -2.45, -0.43)
H25: at (1.43, -0.80, -1.96)
H26: at (0.46, 0.29, -2.96)
H27: at (0.60, 0.57, -1.22)
H28: at (0.08, -2.77, -2.87)
H29: at (-1.68, -2.76, -2.74)
H30: at (-0.87, -1.66, -3.85)
H31: at (-1.92, 0.57, -1.02)
H32: at (-2.07, 0.29, -2.75)
H33: at (-2.86, -0.81, -1.62)

# C=C[C@@H](O/C=C\CF)c1cccs1

Bonds of each atom but hydrogen, with their lengths:
C1: C2 1.32, H14 1.07, H15 1.08
C2: C1 1.32, C3 1.50, H16 1.08
C3: C2 1.50, O4 1.42, C9 1.49, H17 1.10
O4: C3 1.42, C5 1.36
C5: O4 1.36, C6 1.33, H18 1.09
C6: C5 1.33, C7 1.49, H19 1.08
C7: C6 1.49, F8 1.39, H20 1.09, H21 1.09
F8: C7 1.39
C9: C3 1.49, C10 1.37, S13 1.72
C10: C9 1.37, C11 1.42, H22 1.08
C11: C10 1.42, C12 1.36, H23 1.09
C12: C11 1.36, S13 1.71, H24 1.08
S13: C9 1.72, C12 1.71

Angles: C1–C2–C3 125°, C2–C3–O4 108°, C2–C3–C9 112°, O4–C3–C9 112°, C3–O4–C5 115°, O4–C5–C6 122°, C5–C6–C7 124°, C6–C7–F8 110°, C3–C9–C10 128°, C3–C9–S13 121°, C10–C9–S13 111°, C9–C10–C11 113°, C10–C11–C12 112°, C11–C12–S13 112°, C9–S13–C12 92°

C3 [C@@H]: H17, O4, C9 clockwise seen from C2
C5=C6 Z: O4 and C7 on the same side

C1: at (0.32, -2.89, -0.97)
C2: at (-0.56, -2.32, -0.16)
C3: at (-0.37, -1.00, 0.52)
O4: at (0.93, -0.52, 0.19)
C5: at (1.31, 0.61, 0.85)
C6: at (2.45, 1.24, 0.58)
C7: at (3.40, 0.81, -0.48)
F8: at (3.61, 1.85, -1.38)
C9: at (-1.44, -0.02, 0.16)
C10: at (-2.27, 0.66, 1.01)
C11: at (-3.16, 1.53, 0.33)
C12: at (-2.98, 1.50, -1.02)
S13: at (-1.74, 0.41, -1.48)
H14: at (1.26, -2.43, -1.20)
H15: at (0.10, -3.84, -1.44)
H16: at (-1.51, -2.79, 0.05)
H17: at (-0.42, -1.14, 1.61)
H18: at (0.64, 0.96, 1.63)
H19: at (2.70, 2.11, 1.16)
H20: at (3.01, -0.04, -1.04)
H21: at (4.38, 0.55, -0.07)
H22: at (-2.24, 0.53, 2.08)
H23: at (-3.90, 2.16, 0.82)
H24: at (-3.51, 2.06, -1.77)

# C[C@H]1C=C[C@@H](CCl)C=C1

Bonds of each atom but hydrogen, with their lengths:
C1: C2 1.53, H10 1.09, H11 1.08, H12 1.09
C2: C1 1.53, C3 1.50, C9 1.49, H13 1.09
C3: C2 1.50, C4 1.34, H14 1.08
C4: C3 1.34, C5 1.50, H15 1.08
C5: C4 1.50, C6 1.52, C8 1.50, H16 1.10
C6: C5 1.52, Cl7 1.79, H17 1.09, H18 1.09
Cl7: C6 1.79
C8: C5 1.50, C9 1.34, H19 1.07
C9: C2 1.49, C8 1.34, H20 1.08

Angles: C1–C2–C3 110°, C1–C2–C9 111°, C3–C2–C9 112°, C2–C3–C4 124°, C3–C4–C5 123°, C4–C5–C6 111°, C4–C5–C8 113°, C6–C5–C8 109°, C5–C6–Cl7 112°, C5–C8–C9 123°, C2–C9–C8 124°

C5 [C@@H]: H16, C6, C8 clockwise seen from C4

C1: at (0.78, -2.03, 1.33)
C2: at (1.04, -1.21, 0.06)
C3: at (-0.17, -1.23, -0.83)
C4: at (-0.83, -0.14, -1.23)
C5: at (-0.44, 1.25, -0.82)
C6: at (-1.56, 1.93, -0.04)
Cl7: at (-3.03, 2.17, -1.03)
C8: at (0.81, 1.28, 0.01)
C9: at (1.46, 0.18, 0.40)
H10: at (1.67, -2.05, 1.96)
H11: at (-0.03, -1.59, 1.90)
H12: at (0.52, -3.06, 1.09)
H13: at (1.86, -1.70, -0.47)
H14: at (-0.51, -2.20, -1.16)
H15: at (-1.69, -0.24, -1.87)
H16: at (-0.29, 1.86, -1.72)
H17: at (-1.85, 1.33, 0.82)
H18: at (-1.26, 2.92, 0.30)
H19: at (1.17, 2.25, 0.30)
H20: at (2.35, 0.29, 1.00)

# C[Si](C)(C)[C@@H]1[C@@H]2[C@H]1[C@H]2[C@@H]1CO1

Bonds of each atom but hydrogen, with their lengths:
C1: Si2 1.86, H12 1.09, H13 1.09, H14 1.08
Si2: C1 1.86, C3 1.87, C4 1.86, C5 1.86
C3: Si2 1.87, H15 1.09, H16 1.09, H17 1.10
C4: Si2 1.86, H18 1.09, H19 1.10, H20 1.09
C5: Si2 1.86, C6 1.51, C7 1.50, H21 1.09
C6: C5 1.51, C7 1.48, C8 1.49, H22 1.08
C7: C5 1.50, C6 1.48, C8 1.50, H23 1.08
C8: C6 1.49, C7 1.50, C9 1.48, H24 1.09
C9: C8 1.48, C10 1.46, O11 1.42, H25 1.09
C10: C9 1.46, O11 1.42, H26 1.09, H27 1.09
O11: C9 1.42, C10 1.42

Angles: C1–Si2–C3 110°, C1–Si2–C4 110°, C1–Si2–C5 109°, C3–Si2–C4 110°, C3–Si2–C5 109°, C4–Si2–C5 109°, Si2–C5–C6 120°, Si2–C5–C7 120°, C6–C5–C7 59°, C5–C6–C7 60°, C5–C6–C8 99°, C7–C6–C8 61°, C5–C7–C6 61°, C5–C7–C8 99°, C6–C7–C8 60°, C6–C8–C7 59°, C6–C8–C9 118°, C7–C8–C9 118°, C8–C9–C10 122°, C8–C9–O11 117°, C10–C9–O11 59°, C9–C10–O11 59°, C9–O11–C10 62°

C1: at (-2.38, 2.01, -0.91)
Si2: at (-1.16, 0.68, -1.38)
C3: at (-1.99, -0.99, -1.35)
C4: at (-0.48, 1.03, -3.08)
C5: at (0.24, 0.69, -0.15)
C6: at (1.07, -0.55, 0.06)
C7: at (0.13, -0.11, 1.12)
C8: at (1.59, -0.26, 1.43)
C9: at (2.01, -1.41, 2.27)
C10: at (2.70, -1.22, 3.54)
O11: at (3.41, -1.64, 2.38)
H12: at (-1.90, 2.99, -0.91)
H13: at (-3.21, 2.05, -1.62)
H14: at (-2.79, 1.84, 0.08)
H15: at (-2.41, -1.22, -0.37)
H16: at (-1.30, -1.79, -1.62)
H17: at (-2.82, -1.02, -2.07)
H18: at (-1.27, 1.07, -3.83)
H19: at (0.23, 0.25, -3.39)
H20: at (0.05, 1.98, -3.11)
H21: at (0.79, 1.63, -0.05)
H22: at (1.07, -1.48, -0.48)
H23: at (-0.71, -0.66, 1.52)
H24: at (2.18, 0.64, 1.57)
H25: at (1.42, -2.32, 2.14)
H26: at (2.92, -0.21, 3.87)
H27: at (2.61, -1.97, 4.32)